Calculated bond dissociation enthalpies (isolated molecules, 298.15 K, from a machine-learned potential, ±2 kJ/mol):

CS(=O)(=O)C1CCN(O)C(=O)C1

| bond | radicals formed | bond dissociation enthalpy (kJ/mol) |
| --- | --- | --- |
| C-H | [CH2]S(=O)(=O)C1CCN(O)C(=O)C1 + [H] | 438 |
| C-H | CS(=O)(=O)C1[CH]CN(O)C(=O)C1 + [H] | 416 |
| C-H | CS(=O)(=O)[C]1CCN(O)C(=O)C1 + [H] | 411 |
| C-H | CS(=O)(=O)C1[CH]C(=O)N(O)CC1 + [H] | 393 |
| C-H | CS(=O)(=O)C1C[CH]N(O)C(=O)C1 + [H] | 384 |
| O-H | CS(=O)(=O)C1CCN([O])C(=O)C1 + [H] | 353 |
| C-S | [CH3] + O=C1CC([S](=O)=O)CCN1O | 303 |
| N-O | CS(=O)(=O)C1CC[N]C(=O)C1 + [OH] | 301 |
| C-S | C[S](=O)=O + O=C1C[CH]CCN1O | 294 |

CS(=O)(=O)C1CCN([N+](=O)[O-])C(=O)C1

| bond | radicals formed | bond dissociation enthalpy (kJ/mol) |
| --- | --- | --- |
| C-H | [CH2]S(=O)(=O)C1CCN([N+](=O)[O-])C(=O)C1 + [H] | 439 |
| C-H | CS(=O)(=O)C1[CH]CN([N+](=O)[O-])C(=O)C1 + [H] | 419 |
| C-H | CS(=O)(=O)[C]1CCN([N+](=O)[O-])C(=O)C1 + [H] | 413 |
| C-H | CS(=O)(=O)C1C[CH]N([N+](=O)[O-])C(=O)C1 + [H] | 400 |
| C-H | CS(=O)(=O)C1[CH]C(=O)N([N+](=O)[O-])CC1 + [H] | 394 |
| C-S | [CH3] + O=C1CC([S](=O)=O)CCN1[N+](=O)[O-] | 303 |
| C-S | C[S](=O)=O + O=C1C[CH]CCN1[N+](=O)[O-] | 292 |
| N-N | CS(=O)(=O)C1CC[N]C(=O)C1 + O=[N+][O-] | 185 |

CS(=O)(=O)N1CCC(Br)CC1=O

| bond | radicals formed | bond dissociation enthalpy (kJ/mol) |
| --- | --- | --- |
| C-H | [CH2]S(=O)(=O)N1CCC(Br)CC1=O + [H] | 439 |
| C-H | CS(=O)(=O)N1CC[C](Br)CC1=O + [H] | 411 |
| C-H | CS(=O)(=O)N1C[CH]C(Br)CC1=O + [H] | 407 |
| C-H | CS(=O)(=O)N1[CH]CC(Br)CC1=O + [H] | 394 |
| C-H | CS(=O)(=O)N1CCC(Br)[CH]C1=O + [H] | 385 |
| C-S | [CH3] + O=C1CC(Br)CCN1[S](=O)=O | 320 |
| N-S | C[S](=O)=O + O=C1CC(Br)CC[N]1 | 316 |
| C-Br | CS(=O)(=O)N1CC[CH]CC1=O + [Br] | 290 |

CS(=O)(=O)N1CCC(C#N)CC1=O

| bond | radicals formed | bond dissociation enthalpy (kJ/mol) |
| --- | --- | --- |
| C-C | CS(=O)(=O)N1CC[CH]CC1=O + [C]#N | 487 |
| C-H | [CH2]S(=O)(=O)N1CCC(C#N)CC1=O + [H] | 437 |
| C-H | CS(=O)(=O)N1C[CH]C(C#N)CC1=O + [H] | 423 |
| C-H | CS(=O)(=O)N1CCC(C#N)[CH]C1=O + [H] | 398 |
| C-H | CS(=O)(=O)N1[CH]CC(C#N)CC1=O + [H] | 394 |
| C-H | CS(=O)(=O)N1CC[C](C#N)CC1=O + [H] | 376 |
| C-S | [CH3] + N#CC1CCN([S](=O)=O)C(=O)C1 | 322 |
| N-S | C[S](=O)=O + N#CC1CC[N]C(=O)C1 | 316 |